## Calculated enthalpies of isomers (isolated molecules, 298.15 K)

### C13H16N3O6P (±0.014 eV)

{"isomer": "C[P@](CC#C/C=N\\C1([N+](=O)[O-])OCCCO1)c1cnc(CO)o1", "enthalpy_above_the_lowest_of_these_ev": 0.000}
{"isomer": "C[P@](CC#C/C=N/C1([N+](=O)[O-])OCCCO1)c1cnc(CO)o1", "enthalpy_above_the_lowest_of_these_ev": 0.062}

### C7H10O5 (±0.01 eV)

{"isomer": "CO/C(O)=C/C(=O)COC(C)=O", "enthalpy_above_the_lowest_of_these_ev": 0.000}
{"isomer": "CO/C(O)=C\\C(=O)COC(C)=O", "enthalpy_above_the_lowest_of_these_ev": 0.616}

### C8H13FO (±0.009 eV)

{"isomer": "O/C(=C\\CF)CC1CCC1", "enthalpy_above_the_lowest_of_these_ev": 0.000}
{"isomer": "O/C(=C/CF)CC1CCC1", "enthalpy_above_the_lowest_of_these_ev": 0.063}

### C6H4BrClS (±0.018 eV)

{"isomer": "Sc1c(Cl)cccc1Br", "enthalpy_above_the_lowest_of_these_ev": 0.000}
{"isomer": "Sc1ccc(Cl)c(Br)c1", "enthalpy_above_the_lowest_of_these_ev": 0.071}

### C14H13NO2 (±0.012 eV)

{"isomer": "Nc1ccc(/C=C/C(=O)Cc2ccco2)cc1", "enthalpy_above_the_lowest_of_these_ev": 0.000}
{"isomer": "Nc1ccc(/C=C\\C(=O)Cc2ccco2)cc1", "enthalpy_above_the_lowest_of_these_ev": 0.189}

### C7H9N3O3S (±0.01 eV)

{"isomer": "C1C[C@H]2COO[C@@]2(Oc2nnns2)C1", "enthalpy_above_the_lowest_of_these_ev": 0.000}
{"isomer": "C1C[C@H]2COO[C@]2(Oc2nnns2)C1", "enthalpy_above_the_lowest_of_these_ev": 0.606}

### C17H21F3N4 (±0.015 eV)

{"isomer": "FC(F)(F)N1CC[C@]2(CCCc3nccc4nc[nH]c34)CC[C@@H]2C1", "enthalpy_above_the_lowest_of_these_ev": 0.000}
{"isomer": "FC(F)(F)N1CC[C@]2(CCCc3nccc4nc[nH]c34)CC[C@H]2C1", "enthalpy_above_the_lowest_of_these_ev": 0.501}

### C8H16Si (±0.018 eV)

{"isomer": "C=CC/C=C/[Si](C)(C)C", "enthalpy_above_the_lowest_of_these_ev": 0.000}
{"isomer": "C[Si](C)(C)[C@H]1C[C@@H]2C[C@@H]21", "enthalpy_above_the_lowest_of_these_ev": 0.581}
{"isomer": "C=C([SiH3])/C=C/C(C)(C)C", "enthalpy_above_the_lowest_of_these_ev": 0.936}
{"isomer": "C=C[C@H](C)C[C@@H]([SiH3])C=C", "enthalpy_above_the_lowest_of_these_ev": 1.296}
{"isomer": "CC(C)/C=C(/[SiH3])C1CC1", "enthalpy_above_the_lowest_of_these_ev": 1.487}